Computed conformers of CS(=O)(=O)[C@]12C[C@H](NO)[C@@H](Br)S[C@@H]1CCN2 (gas phase, atoms numbered as in the SMILES, hydrogens last, from a machine-learned potential, ±0.1 kcal/mol)

conformer: shape | energy above the lowest (kcal/mol)
- 1: C1-S2-C5-C6 -54°; C6-C7-N8-O9 51°; C7-N8-O9-H24 127°; S2 on C5 axial; N16 on C5 equatorial; N8 on C7 axial; Br11 on C10 axial; C14 on C13 equatorial; hydrogen bond N8-H···O4 1.89 Å | 0.00
- 2: C1-S2-C5-C6 94°; C6-C7-N8-O9 65°; C7-N8-O9-H24 -102°; S2 on C5 axial; N16 on C5 equatorial; N8 on C7 axial; Br11 on C10 axial; C14 on C13 equatorial; hydrogen bond O9-H···O3 1.90 Å | 1.34
- 3: C1-S2-C5-C6 -75°; C6-C7-N8-O9 -74°; C7-N8-O9-H24 130° | 3.41
- 4: C1-S2-C5-C6 47°; C6-C7-N8-O9 -60°; C7-N8-O9-H24 -127° | 4.23
- 5: C1-S2-C5-C6 -77°; C6-C7-N8-O9 70°; C7-N8-O9-H24 -129° | 4.93